Enthalpies of homolysis (calculated, gas phase, 298.15 K, some bonds left out, ±0.02 eV)

CC(N)(O)c1ccncc1

bond: radicals formed | enthalpy of homolysis (eV)
C-C: methyl radical ([CH3]) + N[C](O)c1ccncc1 | 3.179
C-N: C[C](O)c1ccncc1 + amino radical ([NH2]) | 3.323
C-O: C[C](N)c1ccncc1 + hydroxyl radical ([OH]) | 3.568
C-C: C[C](N)O + [c]1ccncc1 | 4.247
C-H: [CH2]C(N)(O)c1ccncc1 + hydrogen atom ([H]) | 4.463
N-H: CC([NH])(O)c1ccncc1 + hydrogen atom ([H]) | 4.473
O-H: CC(N)([O])c1ccncc1 + hydrogen atom ([H]) | 4.585
C-H: CC(N)(O)c1c[c]ncc1 + hydrogen atom ([H]) | 4.677
C-H: CC(N)(O)c1[c]cncc1 + hydrogen atom ([H]) | 4.912

CCC(N)(O)C1CC1

C-C: ethyl radical ([CH2]C) + N[C](O)C1CC1 | 3.647
C-N: CC[C](O)C1CC1 + amino radical ([NH2]) | 3.788
C-C: methyl radical ([CH3]) + [CH2]C(N)(O)C1CC1 | 3.922
C-O: CC[C](N)C1CC1 + hydroxyl radical ([OH]) | 4.088
C-C: CC[C](N)O + [CH]1CC1 | 4.121
C-H: C[CH]C(N)(O)C1CC1 + hydrogen atom ([H]) | 4.318
C-H: [CH2]CC(N)(O)C1CC1 + hydrogen atom ([H]) | 4.378
N-H: CCC([NH])(O)C1CC1 + hydrogen atom ([H]) | 4.415
O-H: CCC(N)([O])C1CC1 + hydrogen atom ([H]) | 4.516
C-H: CCC(N)(O)[C]1CC1 + hydrogen atom ([H]) | 4.644
C-H: CCC(N)(O)C1[CH]C1 + hydrogen atom ([H]) | 4.684

CCC(N)(O)CCC#N

C-C: [CH2]C(N)(O)CC + [CH2]C#N | 3.659
C-C: ethyl radical ([CH2]C) + N#CCC[C](N)O | 3.677
C-C: CC[C](N)O + [CH2]CC#N | 3.770
C-N: CC[C](O)CCC#N + amino radical ([NH2]) | 3.807
C-C: methyl radical ([CH3]) + [CH2]C(N)(O)CCC#N | 3.914
C-H: CCC(N)(O)C[CH]C#N + hydrogen atom ([H]) | 3.997
C-O: CC[C](N)CCC#N + hydroxyl radical ([OH]) | 4.097
C-H: C[CH]C(N)(O)CCC#N + hydrogen atom ([H]) | 4.250
C-H: CCC(N)(O)[CH]CC#N + hydrogen atom ([H]) | 4.380
C-H: [CH2]CC(N)(O)CCC#N + hydrogen atom ([H]) | 4.380
N-H: CCC([NH])(O)CCC#N + hydrogen atom ([H]) | 4.444
O-H: CCC(N)([O])CCC#N + hydrogen atom ([H]) | 4.558
C-C: [CH2]CC(N)(O)CC + [C]#N | 5.247

CCC(N)(O)CCCO

C-C: ethyl radical ([CH2]C) + N[C](O)CCCO | 3.724
C-C: CC[C](N)O + [CH2]CCO | 3.878
C-C: [CH2]CC(N)(O)CC + [CH2]O | 3.902
C-N: CC[C](O)CCCO + amino radical ([NH2]) | 3.907
C-C: methyl radical ([CH3]) + [CH2]C(N)(O)CCCO | 3.934
C-C: [CH2]C(N)(O)CC + [CH2]CO | 4.086
C-H: CCC(N)(O)CC[CH]O + hydrogen atom ([H]) | 4.140
C-O: CC[C](N)CCCO + hydroxyl radical ([OH]) | 4.221
C-O: [CH2]CCC(N)(O)CC + hydroxyl radical ([OH]) | 4.268
C-H: CCC(N)(O)[CH]CCO + hydrogen atom ([H]) | 4.288
C-H: CCC(N)(O)C[CH]CO + hydrogen atom ([H]) | 4.299
C-H: C[CH]C(N)(O)CCCO + hydrogen atom ([H]) | 4.333
C-H: [CH2]CC(N)(O)CCCO + hydrogen atom ([H]) | 4.368
N-H: CCC([NH])(O)CCCO + hydrogen atom ([H]) | 4.458
O-H: CCC(N)([O])CCCO + hydrogen atom ([H]) | 4.694
O-H: CCC(N)(O)CCC[O] + hydrogen atom ([H]) | 4.731

CCCC(N)(O)c1ccccc1

C-C: [CH2]CC + N[C](O)c1ccccc1 | 3.226
C-N: CCC[C](O)c1ccccc1 + amino radical ([NH2]) | 3.354
C-O: CCC[C](N)c1ccccc1 + hydroxyl radical ([OH]) | 3.637
C-C: methyl radical ([CH3]) + [CH2]CC(N)(O)c1ccccc1 | 3.892
C-C: ethyl radical ([CH2]C) + [CH2]C(N)(O)c1ccccc1 | 3.906
C-H: C[CH]CC(N)(O)c1ccccc1 + hydrogen atom ([H]) | 4.268
C-C: CCC[C](N)O + phenyl radical ([c]1ccccc1) | 4.281
C-H: CC[CH]C(N)(O)c1ccccc1 + hydrogen atom ([H]) | 4.340
C-H: [CH2]CCC(N)(O)c1ccccc1 + hydrogen atom ([H]) | 4.397
N-H: CCCC([NH])(O)c1ccccc1 + hydrogen atom ([H]) | 4.470
O-H: CCCC(N)([O])c1ccccc1 + hydrogen atom ([H]) | 4.555
C-H: CCCC(N)(O)c1[c]cccc1 + hydrogen atom ([H]) | 4.870
C-H: CCCC(N)(O)c1c[c]ccc1 + hydrogen atom ([H]) | 4.876
C-H: CCCC(N)(O)c1cc[c]cc1 + hydrogen atom ([H]) | 4.893

CN(C)CC(N)(O)C(C)(C)C

C-N: methyl radical ([CH3]) + C[N]CC(N)(O)C(C)(C)C | 3.279
C-C: [CH2]N(C)C + CC(C)(C)[C](N)O | 3.314
C-C: CN(C)C[C](N)O + tert-butyl radical (C[C](C)C) | 3.373
C-N: C[N]C + [CH2]C(N)(O)C(C)(C)C | 3.474
C-N: CN(C)C[C](O)C(C)(C)C + amino radical ([NH2]) | 3.610
C-C: C[C](C)C(N)(O)CN(C)C + methyl radical ([CH3]) | 3.705
C-O: CN(C)C[C](N)C(C)(C)C + hydroxyl radical ([OH]) | 3.999
C-H: [CH2]N(C)CC(N)(O)C(C)(C)C + hydrogen atom ([H]) | 4.000
C-H: CN(C)[CH]C(N)(O)C(C)(C)C + hydrogen atom ([H]) | 4.140
N-H: CN(C)CC([NH])(O)C(C)(C)C + hydrogen atom ([H]) | 4.329
C-H: [CH2]C(C)(C)C(N)(O)CN(C)C + hydrogen atom ([H]) | 4.392
O-H: CN(C)CC(N)([O])C(C)(C)C + hydrogen atom ([H]) | 4.515

COC(=O)C(N)(O)CN

C-C: COC(=O)[C](N)O + [CH2]N | 2.881
C-N: COC(=O)[C](O)CN + amino radical ([NH2]) | 3.387
C-O: COC(=O)[C](N)CN + hydroxyl radical ([OH]) | 3.596
C-C: CO[C]=O + NC[C](N)O | 3.784
C-N: [CH2]C(N)(O)C(=O)OC + amino radical ([NH2]) | 3.925
C-H: COC(=O)C(N)(O)[CH]N + hydrogen atom ([H]) | 4.164
C-O: methoxy radical (C[O]) + NCC(N)(O)[C]=O | 4.320
C-H: [CH2]OC(=O)C(N)(O)CN + hydrogen atom ([H]) | 4.323
N-H: COC(=O)C(N)(O)C[NH] + hydrogen atom ([H]) | 4.451
N-H: COC(=O)C([NH])(O)CN + hydrogen atom ([H]) | 4.510
O-H: COC(=O)C(N)([O])CN + hydrogen atom ([H]) | 4.764

COC(=O)CC(N)(O)CF

C-C: [CH2]C(=O)OC + N[C](O)CF | 3.623
C-C: COC(=O)C[C](N)O + [CH2]F | 3.781
C-N: COC(=O)C[C](O)CF + amino radical ([NH2]) | 3.814
C-O: methyl radical ([CH3]) + NC(O)(CF)CC([O])=O | 3.861
C-O: COC(=O)C[C](N)CF + hydroxyl radical ([OH]) | 4.088
C-C: CO[C]=O + [CH2]C(N)(O)CF | 4.135
C-H: COC(=O)[CH]C(N)(O)CF + hydrogen atom ([H]) | 4.224
C-H: [CH2]OC(=O)CC(N)(O)CF + hydrogen atom ([H]) | 4.329
C-H: COC(=O)CC(N)(O)[CH]F + hydrogen atom ([H]) | 4.412
C-O: methoxy radical (C[O]) + NC(O)(CF)C[C]=O | 4.425
N-H: COC(=O)CC([NH])(O)CF + hydrogen atom ([H]) | 4.476
O-H: COC(=O)CC(N)([O])CF + hydrogen atom ([H]) | 4.663
C-F: [CH2]C(N)(O)CC(=O)OC + fluorine atom ([F]) | 4.900